# Acidities (calculated, gas phase, 298.15 K, from a machine-learned potential, ±0.02 eV)

## C=NC(=O)Cc1ccc(F)cc1

| ion formed | atom | deprotonation enthalpy (eV) |
| --- | --- | --- |
| C=NC(=O)[CH-]c1ccc(F)cc1 | C | 14.830 |

## C=NC(=O)Cc1ccc(N)cc1

| ion formed | atom | deprotonation enthalpy (eV) |
| --- | --- | --- |
| C=NC(=O)[CH-]c1ccc(N)cc1 | C | 15.083 |
| C=NC(=O)Cc1ccc([NH-])cc1 | N | 15.543 |

## C=NC(=O)Cc1ccc(OC)cc1

| ion formed | atom | deprotonation enthalpy (eV) |
| --- | --- | --- |
| C=NC(=O)[CH-]c1ccc(OC)cc1 | C | 15.007 |

## C=NC(=O)Cc1ccccc1

| ion formed | atom | deprotonation enthalpy (eV) |
| --- | --- | --- |
| C=NC(=O)[CH-]c1ccccc1 | C | 14.932 |